## Isomers (calculated, isolated molecules, 298.15 K)

### C11H16N4O (±0.03 eV)

isomer: ΔH relative to the lowest isomer listed (eV)
O=C(Nc1ccncn1)NC1CCCCC1: 0.000
C=CN(C)c1cc(NC(C)=O)ccc1NN: 2.460

### C15H24O2 (±0.03 eV)

CC(=O)[C@H]1CCC[C@H]2[C@H]3COCC[C@H]3CC[C@@H]21: 0.000
O=C(OC1CCCCC1)[C@]12CCCC[C@H]1CC2: 0.099
O=C([C@H]1CCOC1)[C@@]12CCCC[C@H]1CCCC2: 0.275
O=C(OC1CCCCCC1)[C@H]1CCC[C@H]2C[C@H]21: 0.602
COC(CC(C)(C)C)(OC)c1ccc(C)cc1: 0.758
COC(Cc1ccc(C)cc1)(OC)C(C)(C)C: 0.933
COC(CCc1ccccc1)(OC)C(C)(C)C: 1.053
CC(=O)[C@H](C)C[C@H]1CC[C@@]23CCO[C@@H]2C[C@H]3C1: 1.053

### C4H7O2P (±0.007 eV)

O=C(O)C/C=C/P: 0.000
O=C(O)C/C=C\P: 0.040

### C17H16N4S (±0.014 eV)

C=Cc1c([C@H](C)c2ccnnc2)nsc1/C=C/c1cc[nH]c1: 0.000
C=Cc1c([C@H](C)c2ccnnc2)nsc1/C=C\c1cc[nH]c1: 0.121

### C13H11NO3 (±0.012 eV)

O=C[C@@H]1C=C[C@@H](c2ccc([N+](=O)[O-])cc2)C=C1: 0.000
O=C[C@@H]1C=C[C@H](c2ccc([N+](=O)[O-])cc2)C=C1: 0.001

### C14H18ClN3O3S (±0.014 eV)

O=C(CC(=O)[C@H]1C[C@@H]2NCCCC[C@@H]2CO1)c1snnc1Cl: 0.000
O=C(CC(=O)[C@H]1C[C@H]2NCCCC[C@@H]2CO1)c1snnc1Cl: 0.022
O=C(CC(=O)[C@H]1C[C@H]2NCCCC[C@H]2CO1)c1snnc1Cl: 0.165
O=C(CC(=O)[C@H]1C[C@@H]2NCCCC[C@H]2CO1)c1snnc1Cl: 0.191

### C11H15NOS (±0.03 eV)

CN(CS)C(=O)CCc1ccccc1: 0.000
Cc1ccc(CN(C)C(=O)CS)cc1: 0.021
CSCN(C=O)CCc1ccccc1: 0.159
Cc1ccc(CC(=S)OCCN)cc1: 0.555
NCCC(=S)OCCc1ccccc1: 0.621
C=C[C@H]1[C@@H](C#N)SC[C@@]2(O)CCC[C@H]12: 0.792
c1onc2c1CS[C@H]1CCCCC[C@@H]21: 1.557
CN(/C=C/[S@](C)=O)Cc1ccccc1: 1.798

### C7H10ClNO (±0.009 eV)

O=C1N[C@H](CCl)[C@H]1C1CC1: 0.000
O=C1N[C@H](CCl)[C@@H]1C1CC1: 0.017